Bond lengths and angles, computed (isolated molecules, atoms numbered as in the SMILES, hydrogens last)

COC(=O)C[C@@H](C)C(=O)O:

bond: length (Å)
- C1-O2: 1.432
- O2-C3: 1.339
- C3=O4: 1.205
- C3-C5: 1.505
- C5-C6: 1.516
- C6-C7: 1.529
- C6-C8: 1.509
- C8=O9: 1.204
- C8-O10: 1.347

angle: value (degrees)
- C1-O2-C3: 114.3
- O2-C3-O4: 123.6
- O2-C3-C5: 111.4
- O4-C3-C5: 125.0
- C3-C5-C6: 111.9
- C5-C6-C7: 111.5
- C5-C6-C8: 109.8
- C7-C6-C8: 109.2
- C6-C8-O9: 125.5
- C6-C8-O10: 111.8
- O9-C8-O10: 122.7

COC(=O)C[C@@H](N)C(=O)O:

bond: length (Å)
- C1-O2: 1.435
- O2-C3: 1.333
- C3=O4: 1.209
- C3-C5: 1.505
- C5-C6: 1.523
- C6-N7: 1.459
- C6-C8: 1.532
- C8=O9: 1.201
- C8-O10: 1.332

angle: value (degrees)
- C1-O2-C3: 114.6
- O2-C3-O4: 123.6
- O2-C3-C5: 111.7
- O4-C3-C5: 124.6
- C3-C5-C6: 111.9
- C5-C6-N7: 116.8
- C5-C6-C8: 109.9
- N7-C6-C8: 109.5
- C6-C8-O9: 122.7
- C6-C8-O10: 114.1
- O9-C8-O10: 123.2

CO[C@@H](CC=O)C(=O)O:

bond: length (Å)
- C1-O2: 1.425
- O2-C3: 1.417
- C3-C4: 1.515
- C4-C5: 1.503
- C5=O6: 1.207
- C3-C7: 1.529
- C7=O8: 1.199
- C7-O9: 1.336

angle: value (degrees)
- C1-O2-C3: 113.5
- O2-C3-C4: 109.5
- O2-C3-C7: 110.4
- C4-C3-C7: 109.8
- C3-C4-C5: 112.3
- C4-C5-O6: 124.0
- C3-C7-O8: 122.4
- C3-C7-O9: 114.5
- O8-C7-O9: 123.2

CO[C@@H](CF)C(=O)O:

bond: length (Å)
- C1-O2: 1.424
- O2-C3: 1.412
- C3-C4: 1.512
- C4-F5: 1.387
- C3-C6: 1.530
- C6=O7: 1.199
- C6-O8: 1.333

angle: value (degrees)
- C1-O2-C3: 114.5
- O2-C3-C4: 112.7
- O2-C3-C6: 108.4
- C4-C3-C6: 109.0
- C3-C4-F5: 109.3
- C3-C6-O7: 122.1
- C3-C6-O8: 114.6
- O7-C6-O8: 123.2

CO[C@@H](C[S@@](C)=O)C(=O)O:

bond: length (Å)
- C1-O2: 1.420
- O2-C3: 1.394
- C3-C4: 1.534
- C4-S5: 1.802
- S5-C6: 1.788
- S5=O7: 1.498
- C3-C8: 1.539
- C8=O9: 1.199
- C8-O10: 1.332

angle: value (degrees)
- C1-O2-C3: 113.2
- O2-C3-C4: 106.9
- O2-C3-C8: 112.9
- C4-C3-C8: 110.0
- C3-C4-S5: 109.6
- C4-S5-C6: 97.2
- C4-S5-O7: 105.6
- C6-S5-O7: 106.3
- C3-C8-O9: 122.6
- C3-C8-O10: 115.1
- O9-C8-O10: 122.3

CO[C@@H](Cc1ccc(C#N)cc1)C(=O)O:

bond: length (Å)
- C1-O2: 1.416
- O2-C3: 1.415
- C3-C4: 1.532
- C4-C5: 1.503
- C5:C6: 1.396
- C6:C7: 1.388
- C7:C8: 1.395
- C8-C9: 1.435
- C9#N10: 1.158
- C8:C11: 1.396
- C11:C12: 1.387
- C3-C13: 1.527
- C13=O14: 1.200
- C13-O15: 1.333
- C12:C5: 1.396

angle: value (degrees)
- C1-O2-C3: 113.8
- O2-C3-C4: 112.9
- O2-C3-C13: 108.0
- C4-C3-C13: 110.2
- C3-C4-C5: 112.3
- C4-C5-C6: 120.5
- C4-C5-C12: 120.5
- C6-C5-C12: 119.0
- C5-C6-C7: 120.7
- C6-C7-C8: 119.7
- C7-C8-C9: 120.0
- C7-C8-C11: 120.1
- C9-C8-C11: 119.8
- C8-C9-N10: 179.8